# Computed reaction energies (isolated molecules, 298.15 K, machine-learned potential, ±3 kJ/mol)

reaction: reaction enthalpy (kJ/mol); Gibbs energy of reaction (kJ/mol)
CNC(=O)CN=[N+]=[N-] + C#C ⇌ CNC(=O)Cn1ccnn1: -278; -224
CNC(=O)CN=[N+]=[N-] + ClCl ⇌ CNC(=O)C(Cl)N=[N+]=[N-] + Cl: -113; -110
O=S(=O)(NC1CCNC1)c1nncs1 + ClCl ⇌ O=S(=O)(NC1CNC(Cl)C1)c1nncs1 + Cl: -151; -147
O=S(=O)(NC1CCNC1)c1nncs1 + O[N+](=O)[O-] ⇌ O=[N+]([O-])c1nnc(S(=O)(=O)NC2CCNC2)s1 + O: -78; -72
CS(=O)C(=O)C=O + C#N ⇌ CS(=O)C(=O)C(O)C#N: -82; -33
CS(=O)C(=O)C=O + ClCl ⇌ O=CC(=O)S(=O)CCl + Cl: -101; -98